## Enthalpies of isomers (calculated, isolated molecules, 298.15 K)

### C11H22N4 (±1 kJ/mol)

isomer	enthalpy above the lowest of these (kJ/mol)
C(=N/[C@H]1CCCCCCN1)/[C@H]1CCNN1	24
C(=N\[C@H]1CCCCCCN1)/[C@H]1CCNN1	0
C(=N\[C@H]1CCCCCCN1)/[C@@H]1CCNN1	3
C(=N/[C@H]1CCCCCCN1)/[C@@H]1CCNN1	25

### C10H12ClFO (±2 kJ/mol)

isomer	enthalpy above the lowest of these (kJ/mol)
COc1ccc(CC[C@H](F)Cl)cc1	26
COCC[C@H](Cl)c1ccc(F)cc1	41
COC[C@H](Cl)Cc1ccc(F)cc1	38
OC[C@H](CCCl)c1ccc(F)cc1	2
OC[C@H](CCl)Cc1ccc(F)cc1	0

### C7H13F (±1.5 kJ/mol)

isomer	enthalpy above the lowest of these (kJ/mol)
C[C@H](F)CC1CCC1	104
CC(C)(C)/C=C/CF	89
C/C(=C\F)C(C)(C)C	84
CC[C@H]1CCC[C@H]1F	28
C[C@H]1CCC[C@@H](F)C1	0
fluoromethylcyclohexane (FCC1CCCCC1)	22